Bonds broken and formed, computed (gas phase, 298.15 K, bond dissociation enthalpies in kcal/mol, ±0.5 kcal/mol):

C1CC2OCSCC2O1 + ClCl → Cl + ClC1OC2CCOC2CS1; broken H-C in C1CC2OCSCC2O1 94.0, Cl-Cl in ClCl 57.8; formed H-Cl in Cl 103.0, C-Cl in ClC1OC2CCOC2CS1 80.4; ΔH 151.8 - 183.4 = -31.6 kcal/mol